## Conformers (calculated, isolated molecules, atoms numbered as in the SMILES, hydrogens last, from a machine-learned potential, ±0.4 kJ/mol)

### C[C@H]1SCN[C@H]2[C@H](Cc3cnn[nH]3)CC[C@@H](F)[C@@]12CN

| conformer | shape | energy above the lowest (kJ/mol) |
| --- | --- | --- |
| 1 | C6-C7-C8-C9 -81°; C7-C8-C9-C10 -125°; C16-C18-C19-N20 -177°; C18-C19-N20-H41 -71°; hydrogen bond N13-H···N20 2.00 Å | 0.00 |
| 2 | C6-C7-C8-C9 168°; C7-C8-C9-C10 108°; C16-C18-C19-N20 55°; C18-C19-N20-H41 153° | 4.34 |
| 3 | C6-C7-C8-C9 -45°; C7-C8-C9-C10 -87°; C16-C18-C19-N20 56°; C18-C19-N20-H41 93° | 5.40 |
| 4 | C6-C7-C8-C9 83°; C7-C8-C9-C10 -122°; C16-C18-C19-N20 -70°; C18-C19-N20-H41 -91°; C1 on C2 axial; C7 on C6 axial; C16 on C18 equatorial; C19 on C18 axial; N5 on C6 equatorial; C8 on C7 equatorial; F17 on C16 equatorial; C19 on C18 equatorial; C2 on C18 axial | 6.05 |
| 5 | C6-C7-C8-C9 168°; C7-C8-C9-C10 -61°; C16-C18-C19-N20 52°; C18-C19-N20-H41 88° | 8.78 |

### C[C@H]1SCN[C@H]2[C@@H](Cc3cnn[nH]3)CC[C@H](F)[C@@]12CN

| conformer | shape | energy above the lowest (kJ/mol) |
| --- | --- | --- |
| 1 | C6-C7-C8-C9 -170°; C7-C8-C9-C10 71°; C16-C18-C19-N20 -178°; C18-C19-N20-H41 -80°; C1 on C2 equatorial; C7 on C6 equatorial; C16 on C18 axial; C19 on C18 equatorial; N5 on C6 axial; C8 on C7 equatorial; F17 on C16 equatorial; C19 on C18 axial; C2 on C18 equatorial | 0.00 |
| 2 | C6-C7-C8-C9 91°; C7-C8-C9-C10 112°; C16-C18-C19-N20 -179°; C18-C19-N20-H41 60°; C1 on C2 equatorial; C7 on C6 equatorial; C16 on C18 axial; C19 on C18 equatorial; N5 on C6 axial; C8 on C7 equatorial; F17 on C16 equatorial; C19 on C18 axial; C2 on C18 equatorial; hydrogen bond N13-H···N5 2.14 Å | 1.44 |
| 3 | C6-C7-C8-C9 -51°; C7-C8-C9-C10 -95°; C16-C18-C19-N20 64°; C18-C19-N20-H41 -177°; C1 on C2 equatorial; C7 on C6 equatorial; C16 on C18 axial; C19 on C18 equatorial; N5 on C6 axial; C8 on C7 equatorial; F17 on C16 equatorial; C19 on C18 axial; C2 on C18 equatorial | 2.74 |
| 4 | C6-C7-C8-C9 -51°; C7-C8-C9-C10 -95°; C16-C18-C19-N20 -73°; C18-C19-N20-H41 -89°; C1 on C2 equatorial; C7 on C6 equatorial; C16 on C18 axial; C19 on C18 equatorial; N5 on C6 axial; C8 on C7 equatorial; F17 on C16 equatorial; C19 on C18 axial; C2 on C18 equatorial | 3.66 |
| 5 | C6-C7-C8-C9 -65°; C7-C8-C9-C10 158°; C16-C18-C19-N20 -84°; C18-C19-N20-H41 -168°; C1 on C2 equatorial; C7 on C6 equatorial; C16 on C18 axial; C19 on C18 equatorial; N5 on C6 axial; C8 on C7 equatorial; F17 on C16 equatorial; C19 on C18 axial; C2 on C18 equatorial; hydrogen bond N13-H···N20 2.11 Å | 4.42 |

### NS(=O)(=O)c1c(Oc2cnc[nH]2)cc(C(F)F)c2c1OCN2

| conformer | shape | energy above the lowest (kJ/mol) |
| --- | --- | --- |
| 1 | H23-N1-S2-O3 173°; N1-S2-C5-C6 -57°; C5-C6-O7-C8 -121°; C6-O7-C8-C9 -102°; C13-C14-C15-F16 -118°; hydrogen bond N12-H···O3 2.04 Å | 0.00 |
| 2 | H23-N1-S2-O3 23°; N1-S2-C5-C6 59°; C5-C6-O7-C8 120°; C6-O7-C8-C9 101°; C13-C14-C15-F16 -118°; hydrogen bond N12-H···O3 2.04 Å | 5.15 |
| 3 | H23-N1-S2-O3 -23°; N1-S2-C5-C6 -60°; C5-C6-O7-C8 -121°; C6-O7-C8-C9 -103°; C13-C14-C15-F16 -138°; hydrogen bond N12-H···O4 2.05 Å | 8.52 |
| 4 | H23-N1-S2-O3 103°; N1-S2-C5-C6 147°; C5-C6-O7-C8 -118°; C6-O7-C8-C9 -90°; C13-C14-C15-F16 0°; hydrogen bond N12-H···O4 2.05 Å | 16.70 |

### CC(=O)[C@]1([N+](=O)[O-])CCCC[C@H]1CC[C@H](/C=N\O)c1ncno1

| conformer | shape | energy above the lowest (kJ/mol) |
| --- | --- | --- |
| 1 | C1-C2-C4-N5 1°; C2-C4-N5-O6 96°; C11-C12-C13-C14 -85°; C12-C13-C14-C15 171°; C13-C14-C15-C16 60°; C2 on C4 equatorial; N5 on C4 axial; C13 on C12 equatorial | 0.00 |
| 2 | C1-C2-C4-N5 61°; C2-C4-N5-O6 52°; C11-C12-C13-C14 -65°; C12-C13-C14-C15 -178°; C13-C14-C15-C16 -65°; C2 on C4 axial; N5 on C4 equatorial; C13 on C12 axial | 3.61 |
| 3 | C1-C2-C4-N5 6°; C2-C4-N5-O6 92°; C11-C12-C13-C14 -85°; C12-C13-C14-C15 175°; C13-C14-C15-C16 -66°; C2 on C4 equatorial; N5 on C4 axial; C13 on C12 equatorial | 4.44 |
| 4 | C1-C2-C4-N5 -79°; C2-C4-N5-O6 70°; C11-C12-C13-C14 -63°; C12-C13-C14-C15 -178°; C13-C14-C15-C16 -65°; C2 on C4 axial; N5 on C4 equatorial; C13 on C12 axial | 7.63 |
| 5 | C1-C2-C4-N5 45°; C2-C4-N5-O6 -145°; C11-C12-C13-C14 -63°; C12-C13-C14-C15 98°; C13-C14-C15-C16 -176°; C2 on C4 equatorial; N5 on C4 axial; C13 on C12 equatorial | 10.61 |

### CC(=O)[C@]1([N+](=O)[O-])CCCC[C@H]1CC[C@@H](/C=N\O)c1ncno1

| conformer | shape | energy above the lowest (kJ/mol) |
| --- | --- | --- |
| 1 | C1-C2-C4-N5 7°; C2-C4-N5-O6 92°; C11-C12-C13-C14 -85°; C12-C13-C14-C15 174°; C13-C14-C15-C16 177°; C2 on C4 equatorial; N5 on C4 axial; C13 on C12 equatorial | 0.00 |
| 2 | C1-C2-C4-N5 165°; C2-C4-N5-O6 101°; C11-C12-C13-C14 -69°; C12-C13-C14-C15 -71°; C13-C14-C15-C16 -53°; C2 on C4 equatorial; N5 on C4 axial; C13 on C12 equatorial | 4.20 |
| 3 | C1-C2-C4-N5 -78°; C2-C4-N5-O6 71°; C11-C12-C13-C14 -61°; C12-C13-C14-C15 -177°; C13-C14-C15-C16 179°; C2 on C4 axial; N5 on C4 equatorial; C13 on C12 axial | 5.92 |
| 4 | C1-C2-C4-N5 -79°; C2-C4-N5-O6 -112°; C11-C12-C13-C14 -63°; C12-C13-C14-C15 -176°; C13-C14-C15-C16 65°; C2 on C4 axial; N5 on C4 equatorial; C13 on C12 axial | 6.42 |
| 5 | C1-C2-C4-N5 -78°; C2-C4-N5-O6 -104°; C11-C12-C13-C14 -117°; C12-C13-C14-C15 66°; C13-C14-C15-C16 161°; C2 on C4 axial; N5 on C4 equatorial; C13 on C12 axial | 10.13 |

### CC(=O)[C@]1([N+](=O)[O-])CCCC[C@@H]1CC[C@H](/C=N/O)c1ncno1

| conformer | shape | energy above the lowest (kJ/mol) |
| --- | --- | --- |
| 1 | C1-C2-C4-N5 -27°; C2-C4-N5-O6 -49°; C11-C12-C13-C14 62°; C12-C13-C14-C15 50°; C13-C14-C15-C16 174°; C2 on C4 axial; N5 on C4 equatorial; C13 on C12 equatorial | 0.00 |
| 2 | C1-C2-C4-N5 -26°; C2-C4-N5-O6 -52°; C11-C12-C13-C14 73°; C12-C13-C14-C15 180°; C13-C14-C15-C16 -62°; C2 on C4 axial; N5 on C4 equatorial; C13 on C12 equatorial | 4.66 |
| 3 | C1-C2-C4-N5 -44°; C2-C4-N5-O6 102°; C11-C12-C13-C14 57°; C12-C13-C14-C15 -99°; C13-C14-C15-C16 -66°; C2 on C4 equatorial; N5 on C4 axial; C13 on C12 axial | 4.93 |
| 4 | C1-C2-C4-N5 -33°; C2-C4-N5-O6 -38°; C11-C12-C13-C14 165°; C12-C13-C14-C15 -63°; C13-C14-C15-C16 -71°; C2 on C4 axial; N5 on C4 equatorial; C13 on C12 equatorial | 14.20 |
| 5 | C1-C2-C4-N5 -32°; C2-C4-N5-O6 148°; C11-C12-C13-C14 163°; C12-C13-C14-C15 -173°; C13-C14-C15-C16 -170°; C2 on C4 axial; N5 on C4 equatorial; C13 on C12 equatorial | 15.94 |